Electron affinities of radicals (calculated, isolated molecules, 298.15 K, machine-learned potential, ±2 kJ/mol):

| radical | anion | electron affinity (kJ/mol) |
| --- | --- | --- |
| [CH2]C(=O)Nc1ccnc(NC(C)=O)c1 | [CH2-]C(=O)Nc1ccnc(NC(C)=O)c1 | 213.6 |
| CC(=O)[N]c1ccnc(NC(C)=O)c1 | CC(=O)[N-]c1ccnc(NC(C)=O)c1 | 316.7 |
| CC(=O)[N]c1cc(NC(C)=O)ccn1 | CC(=O)[N-]c1cc(NC(C)=O)ccn1 | 288.1 |
| [CH2]C(=O)Nc1cc(NC(C)=O)ccn1 | [CH2-]C(=O)Nc1cc(NC(C)=O)ccn1 | 206.6 |
| [CH2]C(=O)N=CC=C | C=CC=NC([CH2-])=O | 206.4 |
| [C]#CCCCC1CC1 | [C-]#CCCCC1CC1 | 284.4 |
| COCC(C)O[O] | COCC(C)O[O-] | 142.2 |
| COC[CH]C(=O)Cc1ccc(C)cc1 | COC[CH-]C(=O)Cc1ccc(C)cc1 | 216.0 |
| COCCC(=O)[CH]c1ccc(C)cc1 | COCCC(=O)[CH-]c1ccc(C)cc1 | 209.5 |
| [CH2]S(=O)(=O)C1CCC(CN)CC1N | [CH2-]S(=O)(=O)C1CCC(CN)CC1N | 233.6 |
| CS(=O)(=O)[C]1CCC(CN)CC1N | CS(=O)(=O)[C-]1CCC(CN)CC1N | 187.3 |
| CS(=O)(=O)C1CCC(C[NH])CC1N | CS(=O)(=O)C1CCC(C[NH-])CC1N | 112.7 |
| CS(=O)(=O)C1CCC(CN)CC1[NH] | CS(=O)(=O)C1CCC(CN)CC1[NH-] | 162.9 |
| [CH2]C(=O)Oc1ccc2nc[nH]c2c1 | [CH2-]C(=O)Oc1ccc2nc[nH]c2c1 | 216.3 |
| CC(=O)Oc1ccc2c(c1)[N]C=N2 | CC(=O)Oc1ccc2nc[n-]c2c1 | 331.8 |
| CN(C)C1=C[N]C(OC(F)(F)F)=C1CNc1nnc[nH]1 | CN(C)c1c[n-]c(OC(F)(F)F)c1CNc1nnc[nH]1 | 277.3 |
| CN(C)c1c[nH]c(OC(F)(F)F)c1C[N]c1nnc[nH]1 | CN(C)c1c[nH]c(OC(F)(F)F)c1C[N-]c1nnc[nH]1 | 200.0 |
| CN(C)c1c[nH]c(OC(F)(F)F)c1CNC1=NN=C[N]1 | CN(C)c1c[nH]c(OC(F)(F)F)c1CNc1nnc[n-]1 | 245.9 |